# Effects of one substituent (calculated, gas phase, 298.15 K, ±0.02 eV)

## Bond dissociation enthalpy

substituent,molecule,product,bond dissociation enthalpy (eV)
phenoxy,O=C(O)N(Oc1ccccc1)[N+](=O)[O-],O=[C]O + O=[N+]([O-])[N]Oc1ccccc1,2.909
methoxymethyl,COCN(C(=O)O)[N+](=O)[O-],COC[N][N+](=O)[O-] + O=[C]O,3.910
benzyl,O=C(O)N(Cc1ccccc1)[N+](=O)[O-],O=[C]O + O=[N+]([O-])[N]Cc1ccccc1,3.917
silyl,O=C(O)N([SiH3])[N+](=O)[O-],O=[C]O + O=[N+]([O-])[N][SiH3],4.145
methylsulfonyl,CS(=O)(=O)N(C(=O)O)[N+](=O)[O-],CS(=O)(=O)[N][N+](=O)[O-] + O=[C]O,3.774
4-chlorophenyl,O=C(O)N(c1ccc(Cl)cc1)[N+](=O)[O-],O=[C]O + O=[N+]([O-])[N]c1ccc(Cl)cc1,3.213
hydroxymethyl,O=C(O)N(CO)[N+](=O)[O-],O=[C]O + O=[N+]([O-])[N]CO,3.977
propynyl,CC#CN(C(=O)O)[N+](=O)[O-],CC#C[N][N+](=O)[O-] + O=[C]O,3.160
H,O=C(O)N[N+](=O)[O-],O=[C]O + [NH][N+](=O)[O-],4.087

## Deprotonation enthalpy

substituent,molecule,product,deprotonation enthalpy (eV)
formyl,NC(C(=O)NCC=O)C(F)(F)F,NC(C(=O)N[CH-]C=O)C(F)(F)F,14.789
nitro,NC(C(=O)NC[N+](=O)[O-])C(F)(F)F,NC(C(=O)N[CH-][N+](=O)[O-])C(F)(F)F,14.733
acetyl,CC(=O)CNC(=O)C(N)C(F)(F)F,CC(=O)[CH-]NC(=O)C(N)C(F)(F)F,15.033
cyano,N#CCNC(=O)C(N)C(F)(F)F,N#C[CH-]NC(=O)C(N)C(F)(F)F,15.253
methylsulfonyl,CS(=O)(=O)CNC(=O)C(N)C(F)(F)F,CS(=O)(=O)[CH-]NC(=O)C(N)C(F)(F)F,15.419
methoxycarbonyl,COC(=O)CNC(=O)C(N)C(F)(F)F,COC(=O)[CH-]NC(=O)C(N)C(F)(F)F,15.441
carbamoyl,NC(=O)CNC(=O)C(N)C(F)(F)F,NC(=O)[CH-]NC(=O)C(N)C(F)(F)F,15.469
carboxy,NC(C(=O)NCC(=O)O)C(F)(F)F,NC(C(=O)N[CH-]C(=O)O)C(F)(F)F,15.302

## Proton affinity

substituent,molecule,product,proton affinity (eV)
hydroxy,CC(C)(C)c1cnc(O)cn1,CC(C)(C)c1c[nH+]c(O)cn1,9.235
mercapto,CC(C)(C)c1cnc(S)cn1,CC(C)(C)c1c[nH+]c(S)cn1,9.333
bromo,CC(C)(C)c1cnc(Br)cn1,CC(C)(C)c1c[nH+]c(Br)cn1,9.168
amino,CC(C)(C)c1cnc(N)cn1,CC(C)(C)c1c[nH+]c(N)cn1,9.599
benzyl,CC(C)(C)c1cnc(Cc2ccccc2)cn1,CC(C)(C)c1c[nH+]c(Cc2ccccc2)cn1,9.826
hydroxymethyl,CC(C)(C)c1cnc(CO)cn1,CC(C)(C)c1c[nH+]c(CO)cn1,9.658
methoxycarbonyl,COC(=O)c1cnc(C(C)(C)C)cn1,COC(=O)c1cnc(C(C)(C)C)c[nH+]1,9.551
cyano,CC(C)(C)c1cnc(C#N)cn1,CC(C)(C)c1c[nH+]c(C#N)cn1,8.826
methylthio,CSc1cnc(C(C)(C)C)cn1,CSc1cnc(C(C)(C)C)c[nH+]1,9.488
fluoro,CC(C)(C)c1cnc(F)cn1,CC(C)(C)c1c[nH+]c(F)cn1,8.918
phenyl,CC(C)(C)c1cnc(-c2ccccc2)cn1,CC(C)(C)c1c[nH+]c(-c2ccccc2)cn1,9.686
aminomethyl,CC(C)(C)c1cnc(CN)cn1,CC(C)(C)c1c[nH+]c(CN)cn1,9.935